Calculated heats of reaction (gas phase, 298.15 K, ±3 kJ/mol)

reaction                                                                       type                                                            heat of reaction (kJ/mol)
C#Cc1nnc(Cl)c(NC(C)=O)n1 + Cl = C#Cc1nncc(NC(C)=O)n1 + ClCl                    reverse of the chlorination of the aromatic ring                111
C#Cc1nnc([N+](=O)[O-])c(NC(C)=O)n1 + O = C#Cc1nncc(NC(C)=O)n1 + O[N+](=O)[O-]  reverse of the nitration of the aromatic ring with nitric acid  84
C#Cc1nnc(Cl)c(OCC)c1O + Cl = C#Cc1nncc(OCC)c1O + ClCl                          reverse of the chlorination of the aromatic ring                110
C#Cc1nnc([N+](=O)[O-])c(OCC)c1O + O = C#Cc1nncc(OCC)c1O + O[N+](=O)[O-]        reverse of the nitration of the aromatic ring with nitric acid  90